Electron affinities of radicals (computed, isolated molecules, 298.15 K, machine-learned potential, ±0.5 kcal/mol)

| radical | anion | electron affinity (kcal/mol) |
| --- | --- | --- |
| [CH2]C(=O)NCC(=O)C[SiH3] | [CH2-]C(=O)NCC(=O)C[SiH3] | 45.4 |
| COC(=O)[CH]C(CN)CCO | COC(=O)[CH-]C(CN)CCO | 49.6 |
| NCC1CCCCC1C[O] | NCC1CCCCC1C[O-] | 50.7 |
| COC(=O)CC(CN)CC[O] | COC(=O)CC(CN)CC[O-] | 52.4 |
| O=C(O)[CH]SCBr | O=C(O)[CH-]SCBr | 53.6 |
| [NH]CNc1nnns1 | [NH-]CNc1nnns1 | 54.2 |
| C#CCC(O)C(C)[O] | C#CCC(O)C(C)[O-] | 61.9 |
| C#CCC([O])C(C)O | C#CCC([O-])C(C)O | 64.6 |
| CC(=O)NCC(=O)[CH][SiH3] | CC(=O)NCC(=O)[CH-][SiH3] | 65.5 |
| NC[N]c1nnns1 | NC[N-]c1nnns1 | 73.0 |
| CC(=O)[N]CC(=O)C[SiH3] | CC(=O)[N-]CC(=O)C[SiH3] | 73.4 |
| O=C(O)[N][SiH3] | O=C(O)[N-][SiH3] | 78.7 |
| [C]#CCC(O)C(C)O | [C-]#CCC(O)C(C)O | 79.5 |
| [O]C(=O)CSCBr | O=C([O-])CSCBr | 90.8 |